Calculated bond lengths and angles (isolated molecules, atoms numbered as in the SMILES, hydrogens last)

S[C@H]1CC[C@H]2CCC[C@@H]21

bond,length (Å)
S1-C2,1.813
C2-C3,1.556
C3-C4,1.558
C4-C5,1.521
C5-C6,1.520
C6-C7,1.559
C7-C8,1.558
C8-C9,1.517
C9-C2,1.514
C9-C5,1.519

angle,value (degrees)
S1-C2-C3,109.7
S1-C2-C9,116.4
C3-C2-C9,102.8
C2-C3-C4,106.3
C3-C4-C5,103.1
C4-C5-C6,125.9
C4-C5-C9,102.5
C6-C5-C9,102.4
C5-C6-C7,103.0
C6-C7-C8,106.7
C7-C8-C9,102.6
C8-C9-C2,125.3
C8-C9-C5,103.0
C2-C9-C5,102.1

S[C@H]1CC[C@@H]2CCC[C@H]21

bond,length (Å)
S1-C2,1.820
C2-C3,1.562
C3-C4,1.553
C4-C5,1.518
C5-C6,1.520
C6-C7,1.558
C7-C8,1.557
C8-C9,1.518
C9-C2,1.526
C9-C5,1.518

angle,value (degrees)
S1-C2-C3,107.6
S1-C2-C9,114.5
C3-C2-C9,102.6
C2-C3-C4,107.0
C3-C4-C5,102.9
C4-C5-C6,125.2
C4-C5-C9,102.3
C6-C5-C9,102.5
C5-C6-C7,103.2
C6-C7-C8,106.8
C7-C8-C9,102.5
C8-C9-C2,127.2
C8-C9-C5,103.2
C2-C9-C5,103.9

CC(=O)OCOC(=O)OCCl

bond,length (Å)
C1-C2,1.495
C2=O3,1.198
C2-O4,1.367
O4-C5,1.404
C5-O6,1.418
O6-C7,1.336
C7=O8,1.196
C7-O9,1.344
O9-C10,1.405
C10-Cl11,1.775

angle,value (degrees)
C1-C2-O3,126.5
C1-C2-O4,110.2
O3-C2-O4,123.2
C2-O4-C5,115.5
O4-C5-O6,110.1
C5-O6-C7,114.5
O6-C7-O8,127.0
O6-C7-O9,106.9
O8-C7-O9,126.0
C7-O9-C10,114.6
O9-C10-Cl11,111.1

COC(=O)[C@H]1C(=O)OC[C@H]1C1CCC1

bond,length (Å)
C1-O2,1.435
O2-C3,1.337
C3=O4,1.205
C3-C5,1.510
C5-C6,1.528
C6=O7,1.194
C6-O8,1.350
O8-C9,1.437
C9-C10,1.527
C10-C11,1.509
C11-C12,1.546
C12-C13,1.544
C13-C14,1.544
C10-C5,1.537
C14-C11,1.547

angle,value (degrees)
C1-O2-C3,114.4
O2-C3-O4,124.1
O2-C3-C5,111.6
O4-C3-C5,124.2
C3-C5-C6,108.9
C3-C5-C10,111.5
C6-C5-C10,102.3
C5-C6-O7,127.1
C5-C6-O8,109.7
O7-C6-O8,123.2
C6-O8-C9,110.5
O8-C9-C10,105.5
C9-C10-C11,114.2
C9-C10-C5,101.3